Tautomers (calculated, isolated molecules, 298.15 K, from a machine-learned potential, ±0.5 kcal/mol):

tautomer A	tautomer B	ΔH (A to B) (kcal/mol)	ΔG (A to B) (kcal/mol)
C=C(O)OCOP(=O)(OC)OC	COP(=O)(OC)OCOC(C)=O	-22.7	-23.8
COP(=O)(OC)OC=[N+]([O-])O	COP(=O)(OC)OC[N+](=O)[O-]	-15.7	-15.4
COP(OC)OC=C(C)O	COP(OC)OCC(C)=O	-7.4	-7.5
C=C(O)COP(OC)OC	COP(OC)OCC(C)=O	-11.3	-11.6
COP(OC)OC=CO	COP(OC)OCC=O	-5.2	-4.7
COP(OC)OCC=C(O)O	COP(OC)OCCC(=O)O	-23.9	-23.8
C=C(O)OCOP(OC)OC	COP(OC)OCOC(C)=O	-25.6	-26.1